## Isomers, computed (isolated molecules, 298.15 K)

### C8H13N3O3S (±0.03 eV)

isomer,ΔH relative to the lowest isomer listed (eV)
NC(=O)[C@H]1N[C@H]2CS[C@H](/C=N\O)[C@H]2CO1,1.032
CNc1snc(C(=O)OCCO)c1NC,0.287
O=S(=O)(Nc1ccon1)[C@H]1CCCNC1,1.467
COC[C@H](OCO)c1ncc(SC)nn1,1.922
OCCC[C@](O)(OC1CC1)c1nnsn1,1.841
O=S(=O)(NC1CCCCC1)c1nnco1,0.991
COc1cc(NCNO)cc(S)c1NO,3.456
CN(COCS(C)(=O)=O)c1ccnnc1,1.871
COCc1c(NN)ccnc1S(C)(=O)=O,1.492
CS(=O)(=O)c1nc(O[C@H]2CCCN2)c[nH]1,0.502
NC(=O)CN1CO[C@H]2C[C@@](S)(C=O)N[C@H]21,0.000
CS(=O)(=O)[C@H]1CCC[C@H](C(=O)N=[N+]=[N-])C1,0.931

### C11H17F3O (±0.011 eV)

isomer,ΔH relative to the lowest isomer listed (eV)
CC(C)(C)[C@H]1C=CCC[C@H]1OC(F)(F)F,0.023
CC(C)(C)[C@H]1C=CCC[C@@H]1OC(F)(F)F,0.000

### C9H14O3 (±0.01 eV)

isomer,ΔH relative to the lowest isomer listed (eV)
O=C1[C@H](CCO)CC[C@@H]1[C@H]1CO1,0.010
O=C1[C@H](CCO)CC[C@H]1[C@H]1CO1,0.018
O=C1[C@H](CCO)CC[C@H]1[C@@H]1CO1,0.000
O=C1[C@H](CCO)CC[C@@H]1[C@@H]1CO1,0.017

### C11H12ClNO (±0.01 eV)

isomer,ΔH relative to the lowest isomer listed (eV)
C=C[C@H](O)N/C=C/c1ccc(Cl)cc1,0.000
C=C[C@H](O)N/C=C\c1ccc(Cl)cc1,0.053

### C8H17F2NOSi (±0.01 eV)

isomer,ΔH relative to the lowest isomer listed (eV)
CO/C(C[Si](C)(C)C)=N\CC(F)F,0.194
CO/C(C[Si](C)(C)C)=N/CC(F)F,0.000

### C12H10F2N2O (±0.03 eV)

isomer,ΔH relative to the lowest isomer listed (eV)
O=C(c1ccc[nH]1)N(c1ccccc1)C(F)F,0.000
COc1ccc(-c2ccnc(C(F)F)n2)cc1,0.759